**Calculated electron affinities of radicals (gas phase, 298.15 K, ±0.6 kcal/mol)**

radical,anion,electron affinity (kcal/mol)
CSc1cc2ccc([N]C(C)=O)c(C)c2cn1,CSc1cc2ccc([N-]C(C)=O)c(C)c2cn1,65.0
[CH2]C(=O)Nc1ccc2cc(SC)ncc2c1C,[CH2-]C(=O)Nc1ccc2cc(SC)ncc2c1C,51.7